Conformers (calculated, isolated molecules, atoms numbered as in the SMILES, hydrogens last, ±0.1 kcal/mol)

C[C@@H](c1ncno1)[C@@H]1CC(Cl)(Cl)C[C@H]1CO

conformer: shape | relative energy (kcal/mol)
- 1: C1-C2-C3-N4 -149°; C1-C2-C8-C9 -54°; C13-C14-C15-O16 179°; C14-C15-O16-H30 43°; hydrogen bond O16-H···N4 2.21 Å | 0.00
- 2: C1-C2-C3-N4 108°; C1-C2-C8-C9 -58°; C13-C14-C15-O16 179°; C14-C15-O16-H30 -179° | 0.11
- 3: C1-C2-C3-N4 79°; C1-C2-C8-C9 179°; C13-C14-C15-O16 60°; C14-C15-O16-H30 176° | 0.76
- 4: C1-C2-C3-N4 -122°; C1-C2-C8-C9 -178°; C13-C14-C15-O16 -66°; C14-C15-O16-H30 171° | 0.97
- 5: C1-C2-C3-N4 60°; C1-C2-C8-C9 -56°; C13-C14-C15-O16 -66°; C14-C15-O16-H30 173° | 1.00

C[C@@H](c1ncno1)[C@H]1CC(Cl)(Cl)C[C@H]1CO

- 1: C1-C2-C3-N4 92°; C1-C2-C8-C9 57°; C13-C14-C15-O16 61°; C14-C15-O16-H30 -175° | 0.00
- 2: C1-C2-C3-N4 -105°; C1-C2-C8-C9 56°; C13-C14-C15-O16 61°; C14-C15-O16-H30 -178° | 0.63
- 3: C1-C2-C3-N4 -158°; C1-C2-C8-C9 57°; C13-C14-C15-O16 173°; C14-C15-O16-H30 40°; hydrogen bond O16-H···N4 2.02 Å | 1.29
- 4: C1-C2-C3-N4 42°; C1-C2-C8-C9 -174°; C13-C14-C15-O16 -161°; C14-C15-O16-H30 -95°; hydrogen bond O16-H···N4 1.91 Å | 2.50
- 5: C1-C2-C3-N4 -115°; C1-C2-C8-C9 57°; C13-C14-C15-O16 -57°; C14-C15-O16-H30 -71° | 2.78

C[C@@H](c1ncns1)[C@@H]1CC[C@@H](OCS(C)(=O)=O)C1

- 1: C1-C2-C3-N4 63°; C1-C2-C8-C9 179°; C10-C11-O12-C13 -167°; C11-O12-C13-S14 90°; O12-C13-S14-C15 58° | 0.00
- 2: C1-C2-C3-N4 -119°; C1-C2-C8-C9 180°; C10-C11-O12-C13 -80°; C11-O12-C13-S14 -90°; O12-C13-S14-C15 -58° | 0.32
- 3: C1-C2-C3-N4 64°; C1-C2-C8-C9 -180°; C10-C11-O12-C13 -68°; C11-O12-C13-S14 -87°; O12-C13-S14-C15 -59° | 0.33
- 4: C1-C2-C3-N4 50°; C1-C2-C8-C9 -58°; C10-C11-O12-C13 -79°; C11-O12-C13-S14 -89°; O12-C13-S14-C15 -59° | 0.58
- 5: C1-C2-C3-N4 -131°; C1-C2-C8-C9 180°; C10-C11-O12-C13 -127°; C11-O12-C13-S14 -81°; O12-C13-S14-C15 -61° | 1.55

C[C@@H](c1ncns1)[C@@H]1CC[C@H](OCS(C)(=O)=O)C1

- 1: C1-C2-C3-N4 65°; C1-C2-C8-C9 -180°; C10-C11-O12-C13 80°; C11-O12-C13-S14 89°; O12-C13-S14-C15 59° | 0.00
- 2: C1-C2-C3-N4 60°; C1-C2-C8-C9 -176°; C10-C11-O12-C13 78°; C11-O12-C13-S14 88°; O12-C13-S14-C15 58° | 0.09
- 3: C1-C2-C3-N4 -137°; C1-C2-C8-C9 -174°; C10-C11-O12-C13 79°; C11-O12-C13-S14 90°; O12-C13-S14-C15 59° | 0.63
- 4: C1-C2-C3-N4 61°; C1-C2-C8-C9 -179°; C10-C11-O12-C13 167°; C11-O12-C13-S14 -88°; O12-C13-S14-C15 -57° | 1.02
- 5: C1-C2-C3-N4 50°; C1-C2-C8-C9 -57°; C10-C11-O12-C13 128°; C11-O12-C13-S14 81°; O12-C13-S14-C15 54° | 1.85

C[C@@H](c1ncns1)[C@H]1CC[C@@H](OCS(C)(=O)=O)C1

- 1: C1-C2-C3-N4 -141°; C1-C2-C8-C9 67°; C10-C11-O12-C13 -174°; C11-O12-C13-S14 90°; O12-C13-S14-C15 59° | 0.00
- 2: C1-C2-C3-N4 61°; C1-C2-C8-C9 63°; C10-C11-O12-C13 -66°; C11-O12-C13-S14 -84°; O12-C13-S14-C15 -57° | 1.54
- 3: C1-C2-C3-N4 63°; C1-C2-C8-C9 61°; C10-C11-O12-C13 -121°; C11-O12-C13-S14 81°; O12-C13-S14-C15 60° | 1.96
- 4: C1-C2-C3-N4 -159°; C1-C2-C8-C9 169°; C10-C11-O12-C13 -169°; C11-O12-C13-S14 89°; O12-C13-S14-C15 58° | 2.36
- 5: C1-C2-C3-N4 54°; C1-C2-C8-C9 -178°; C10-C11-O12-C13 -121°; C11-O12-C13-S14 -79°; O12-C13-S14-C15 -55° | 2.75

C[C@@H](c1ncon1)[C@@H](C[C@]12CCO[C@H]1CC2)P(C)C

- 1: C1-C2-C3-N4 -160°; C1-C2-C8-C9 162°; C2-C8-C9-C10 -67°; C8-C9-C10-C11 -54°; C2-C8-P17-C18 163° | 0.00
- 2: C1-C2-C3-N4 47°; C1-C2-C8-C9 -67°; C2-C8-C9-C10 -109°; C8-C9-C10-C11 163°; C2-C8-P17-C18 159° | 0.91
- 3: C1-C2-C3-N4 -164°; C1-C2-C8-C9 -43°; C2-C8-C9-C10 -145°; C8-C9-C10-C11 -72°; C2-C8-P17-C18 -37° | 1.55
- 4: C1-C2-C3-N4 41°; C1-C2-C8-C9 151°; C2-C8-C9-C10 -94°; C8-C9-C10-C11 166°; C2-C8-P17-C18 65° | 2.04
- 5: C1-C2-C3-N4 -164°; C1-C2-C8-C9 -64°; C2-C8-C9-C10 -124°; C8-C9-C10-C11 161°; C2-C8-P17-C18 34° | 3.37